# Geometry (computed, gas phase, Å, at the energy minimum)

## O=C(O)CCCCCC1CC1, C9H16O2

27
O=C(O)CCCCCC1CC1
H 1.1803 -0.6497 -1.0352
H 0.6178 2.3179 -0.6030
H 0.7394 1.6227 -3.0301
C -1.0651 -1.8996 2.5119
H 1.9965 1.4136 1.2235
H 0.3630 1.7565 1.7618
C 0.9555 1.0927 1.1282
C 0.8224 -0.3361 1.6555
H -2.6294 -0.3526 2.1636
H -0.3986 -2.1717 3.3176
C 0.5015 1.2686 -0.3182
H -1.9801 -0.0706 -4.1933
C 1.2694 0.4019 -1.3084
H 2.3309 0.6556 -1.2677
C 0.7753 0.5731 -2.7354
C -0.5893 -0.0220 -2.9508
H -0.5633 1.0405 -0.3923
H -1.3118 0.1582 3.3122
C -0.5676 -0.8985 1.5118
H -1.7063 -2.6950 2.1641
O -1.1562 -0.7831 -2.2103
H 1.0997 -0.3491 2.7130
H 1.5342 -0.9916 1.1474
C -1.6173 -0.4975 2.5090
O -1.1284 0.3786 -4.1217
H 1.4388 0.0785 -3.4483
H -0.9115 -1.0415 0.4953

Rotational constants (GHz): 1.758, 0.548, 0.458

## O=C(O)CCCCCF, C6H11FO2

20
O=C(O)CCCCCF
C 2.2083 0.7038 0.5901
H -0.2463 -1.4537 -0.6105
O 3.3206 -0.0605 0.5734
H 3.9794 0.4299 0.0662
H -1.7543 1.1794 -0.2214
H -0.1207 1.8061 1.4395
H -0.1552 1.0247 -0.9143
C -0.2352 0.7457 1.2163
H -0.9289 0.3340 1.9522
C -1.1549 -0.8532 -0.5468
F -2.1354 -2.2517 -2.1980
H -1.2486 -0.5162 -2.6765
H 1.4321 0.1126 2.4395
H 1.0800 -0.9960 1.1457
C -1.8634 -0.9278 -1.8757
H -1.7899 -1.3042 0.2188
C 1.1124 0.0638 1.3964
C -0.8346 0.5909 -0.1784
O 2.1496 1.7688 0.0333
H -2.8149 -0.3962 -1.8499

Rotational constants (GHz): 2.870, 0.638, 0.599

## O=CCCCCCC=O, C7H12O2

21
O=CCCCCCC=O
H 0.5994 -2.1265 2.6776
H -1.8697 0.9756 -0.0321
H -0.0278 1.2303 -2.4619
H -1.0048 -0.5692 1.7605
H -0.0938 3.6559 -1.9980
H -1.6801 1.7767 -2.4627
H 2.6883 -2.8150 1.4811
C 0.0534 0.0161 -0.0108
H -1.6837 -0.2977 -1.2283
H 0.5711 0.8502 0.4675
C 1.7658 -2.4720 0.9783
H -0.8386 -1.8510 0.5700
C -0.3149 -1.0187 1.0438
O 1.5108 -2.8495 -0.1400
C -0.8295 1.5779 -1.8025
C -0.4129 2.9105 -1.2467
H 1.5258 -0.7449 2.1665
C 0.8942 -1.5561 1.7905
C -1.1717 0.5386 -0.7485
H 0.7429 -0.4315 -0.7297
O -0.4242 3.2002 -0.0746

Rotational constants (GHz): 3.439, 0.645, 0.611

## O=CCCCCCCl, C6H11ClO

19
O=CCCCCCCl
H 1.2931 0.9032 -1.1750
O 0.1643 -2.7931 -0.7684
H -0.5705 -0.2941 -2.4879
H 0.7717 1.9105 1.1035
C 0.8393 -0.0359 -0.8529
C 0.2944 0.9724 1.3947
H -1.0295 0.8675 -0.2913
H -1.2878 0.3486 2.7294
H 1.0647 0.3520 1.8623
H 1.6270 -0.6302 -0.3863
H 1.0523 -0.7849 -2.8839
C -0.0293 -2.2184 -1.8125
C 0.3182 -0.7788 -2.0714
Cl -1.9911 2.4095 1.8675
C -0.7526 1.2526 2.4504
C -0.2508 0.2560 0.1696
H -0.4774 -2.7570 -2.6670
H -0.3188 1.7010 3.3388
H -0.7172 -0.6811 0.4804

Rotational constants (GHz): 3.690, 0.587, 0.580

## O=CCCCCCS, C6H12OS

20
O=CCCCCCS
C 0.5835 0.4268 -0.6210
H 1.9125 -1.2579 -0.5047
H -1.7968 0.4318 -2.0345
S 1.7573 1.1592 2.3602
H -0.6255 -1.3572 -0.6836
H 2.7680 -0.9281 1.7548
C 1.8302 -0.2564 -0.0717
C -0.7025 -0.3302 -0.3205
H -2.0419 1.3559 -0.5805
O -3.3013 -1.4133 -0.0651
H -0.8647 -0.4002 0.7557
C -3.2038 -0.3941 -0.7049
C 1.8663 -0.4048 1.4443
C -1.9131 0.3329 -0.9497
H 2.7167 0.2962 -0.3904
H -4.1013 0.0663 -1.1567
H 0.6945 0.5318 -1.7031
H 2.8867 1.6921 1.8805
H 0.5165 1.4368 -0.2114
H 1.0186 -0.9877 1.8023

Rotational constants (GHz): 3.120, 0.633, 0.599

## O=[N+]([O-])CCCCCBr, C5H10BrNO2

19
O=[N+]([O-])CCCCCBr
H 1.0193 0.8521 -0.1257
H 1.2725 -1.2937 -1.4245
H 0.5592 -0.4205 -3.6625
Br 2.1345 1.2522 -2.7669
H -0.7126 -1.4634 0.8740
H 0.6303 0.8059 2.4274
H -0.2036 -0.6050 3.1306
C 0.0958 -0.7411 0.9866
H -0.4696 -1.3276 -1.6527
H 1.0226 -1.3048 1.1093
C 0.5023 0.1839 -2.7639
O -1.4180 1.9799 2.4222
O -2.4243 0.1228 1.9321
H -0.3117 0.8974 -2.8531
H -0.7197 0.7477 -0.3387
C 0.3873 -0.6610 -1.5145
C -0.1257 0.0452 2.2624
C 0.1914 0.1502 -0.2433
N -1.4300 0.7796 2.2010

Rotational constants (GHz): 2.535, 0.350, 0.335